# Computed reaction thermochemistry (isolated molecules, 298.15 K, machine-learned potential, ±0.02 eV)

reaction	ΔH (eV)	ΔG (eV)
CS(=O)(=O)C=CBr + hydrogen chloride (Cl) -> CS(=O)(=O)CC(Cl)Br	-0.613	-0.136
C=CC(C=O)P(C)C + chlorine (ClCl) -> C=CC(Cl)(C=O)P(C)C + hydrogen chloride (Cl)	-1.209	-1.164
c1cc2sccc2cn1 + chlorine (ClCl) -> Clc1nccc2sccc12 + hydrogen chloride (Cl)	-1.368	-1.346
CC(C)C1CCN(N)C1 + chlorine (ClCl) -> CC(C)C1CN(N)CC1Cl + hydrogen chloride (Cl)	-1.296	-1.268
methanol (CO) + chlorine (ClCl) -> OCCl + hydrogen chloride (Cl)	-1.405	-1.388
NCC=CC=C=O + hydrogen ([H][H]) -> NCCCC=C=O	-1.074	-0.698